Bonds broken and formed (calculated, gas phase, 298.15 K, bond dissociation enthalpies in kcal/mol, ±0.5 kcal/mol)

CS(=O)(=O)CC(=O)CS + S -> O=C(S)CS + CS(C)(=O)=O; broken C-C in CS(=O)(=O)CC(=O)CS 86.6, S-H in S 90.9; formed C-S in O=C(S)CS 73.5, C-H in CS(C)(=O)=O 104.6; ΔH 177.5 - 178.1 = -0.6 kcal/mol